## Conformers (computed, isolated molecules, atoms numbered as in the SMILES, hydrogens last, from a machine-learned potential, ±0.4 kJ/mol)

### CC(=O)N[C@]1([N+](=O)[O-])CCS[C@H]1F

conformer	shape	energy above the lowest (kJ/mol)
1	C1-C2-N4-C5 -167°; C2-N4-C5-N6 57°; N4-C5-N6-O7 -141°	0.00
2	C1-C2-N4-C5 -173°; C2-N4-C5-N6 58°; N4-C5-N6-O7 -140°	0.82
3	C1-C2-N4-C5 170°; C2-N4-C5-N6 -84°; N4-C5-N6-O7 -116°	12.60
4	C1-C2-N4-C5 177°; C2-N4-C5-N6 -85°; N4-C5-N6-O7 -98°	13.19
5	C1-C2-N4-C5 176°; C2-N4-C5-N6 -175°; N4-C5-N6-O7 -172°	13.48

### CC(=O)N[C@]1([N+](=O)[O-])CCS[C@@H]1F

conformer	shape	energy above the lowest (kJ/mol)
1	C1-C2-N4-C5 -165°; C2-N4-C5-N6 63°; N4-C5-N6-O7 10°	0.00
2	C1-C2-N4-C5 -175°; C2-N4-C5-N6 56°; N4-C5-N6-O7 -134°	0.15
3	C1-C2-N4-C5 174°; C2-N4-C5-N6 -59°; N4-C5-N6-O7 140°	4.85
4	C1-C2-N4-C5 177°; C2-N4-C5-N6 -60°; N4-C5-N6-O7 141°	4.90
5	C1-C2-N4-C5 172°; C2-N4-C5-N6 -58°; N4-C5-N6-O7 148°	13.67

### CC#C[C@H](Cl)CC(C)(C)C

conformer	shape	energy above the lowest (kJ/mol)
1	C3-C4-C6-C7 -77°; C4-C6-C7-C8 62°	0.00
2	C3-C4-C6-C7 -157°; C4-C6-C7-C8 62°	2.77
3	C3-C4-C6-C7 65°; C4-C6-C7-C8 -169°	10.74